Calculated geometry (gas phase, Å, at the energy minimum)

19
C5H9BrO3S
H -2.575 2.647 2.041
H -2.709 0.865 2.024
O 3.050 -2.154 -0.624
H 0.620 0.895 -1.421
C -0.499 0.188 0.229
H 0.497 -2.137 -1.006
H 1.300 -1.343 -2.336
C 0.072 -0.015 -1.165
H -0.758 -0.111 -1.865
H 3.826 -1.995 -0.072
C 2.249 -1.083 -0.476
S -1.456 1.736 0.202
H -1.189 1.656 2.571
C -2.041 1.712 1.894
Br -1.572 -1.343 0.764
O 2.535 -0.152 0.234
C 0.997 -1.212 -1.297
H 0.283 0.307 0.976
O -2.629 1.539 -0.674
SMILES: C[S@](=O)[C@@H](Br)CCC(=O)O